Computed bonds broken and formed (isolated molecules, 298.15 K, bond dissociation enthalpies in kJ/mol, ±2 kJ/mol)

CSCC=COc1ccccc1 + ammonia (N) -> NCC=COc1ccccc1 + methanethiol (CS); broken C-S in CSCC=COc1ccccc1 245.3, N-H in ammonia (N) 448.6; formed C-N in NCC=COc1ccccc1 290.4, S-H in methanethiol (CS) 360.3; ΔH 693.9 - 650.7 = 43.2 kJ/mol